Isomers (calculated, gas phase, 298.15 K, ±0.2 kcal/mol)

**C6H12O**

isomer: ΔH relative to the lowest isomer listed (kcal/mol)
- C[C@@H]1C[C@@H]1CCO: 1.2
- C[C@@H]1C[C@H]1CCO: 0.0

**C2H7NOSi**

- O[N@@]1C[C@@H]1[SiH3]: 0.6
- O[N@@]1C[C@H]1[SiH3]: 0.0

**C12H11NO**

- N#CC/C=C\C=C\Oc1ccccc1: 1.9
- N#CC/C=C\C=C/Oc1ccccc1: 1.7
- N#CC/C=C/C=C\Oc1ccccc1: 0.0
- N#CC/C=C/C=C/Oc1ccccc1: 0.0

**C11H25NSi**

- CN(/C=C\[Si](C)(C)C)CC(C)(C)C: 5.0
- CN(/C=C/[Si](C)(C)C)CC(C)(C)C: 0.0